# Bond lengths and angles of COCC[C@@H](Br)C(C)C (calculated, isolated molecules, atoms numbered as in the SMILES, hydrogens last)

{"bond": "C1-O2", "length_angstrom": 1.408}
{"bond": "O2-C3", "length_angstrom": 1.412}
{"bond": "C3-C4", "length_angstrom": 1.511}
{"bond": "C4-C5", "length_angstrom": 1.518}
{"bond": "C5-Br6", "length_angstrom": 1.973}
{"bond": "C5-C7", "length_angstrom": 1.525}
{"bond": "C7-C8", "length_angstrom": 1.522}
{"bond": "C7-C9", "length_angstrom": 1.523}
{"bond": "C1-H10", "length_angstrom": 1.094}
{"bond": "C1-H11", "length_angstrom": 1.086}
{"bond": "C1-H12", "length_angstrom": 1.094}
{"bond": "C3-H13", "length_angstrom": 1.096}
{"bond": "C3-H14", "length_angstrom": 1.096}
{"bond": "C4-H15", "length_angstrom": 1.094}
{"bond": "C4-H16", "length_angstrom": 1.090}
{"bond": "C5-H17", "length_angstrom": 1.087}
{"bond": "C7-H18", "length_angstrom": 1.097}
{"bond": "C8-H19", "length_angstrom": 1.090}
{"bond": "C8-H20", "length_angstrom": 1.090}
{"bond": "C8-H21", "length_angstrom": 1.089}
{"bond": "C9-H22", "length_angstrom": 1.090}
{"bond": "C9-H23", "length_angstrom": 1.089}
{"bond": "C9-H24", "length_angstrom": 1.089}

{"angle": "C1-O2-C3", "value_degrees": 111.5}
{"angle": "O2-C3-C4", "value_degrees": 108.3}
{"angle": "C3-C4-C5", "value_degrees": 113.6}
{"angle": "C4-C5-Br6", "value_degrees": 108.8}
{"angle": "C4-C5-C7", "value_degrees": 114.0}
{"angle": "Br6-C5-C7", "value_degrees": 111.0}
{"angle": "C5-C7-C8", "value_degrees": 112.2}
{"angle": "C5-C7-C9", "value_degrees": 113.7}
{"angle": "C8-C7-C9", "value_degrees": 111.0}